## Reaction thermochemistry (computed, isolated molecules, 298.15 K, ±3 kJ/mol)

reaction	reaction enthalpy (kJ/mol)	Gibbs energy of reaction (kJ/mol)	log10 K
CC(C)(C)c1cccc(NCCl)c1 + methane (C) -> isobutane (CC(C)C) + Cc1cccc(NCCl)c1	13.7	0.8	-0.1
CC(C)(C)c1cccc(NCCl)c1 + chlorine (ClCl) -> CC(C)(CCl)c1cccc(NCCl)c1 + hydrogen chloride (Cl)	-119.6	-116.4	20.4